# Computed effects of one substituent (isolated molecules, 298.15 K, ±0.5 kcal/mol)

## Bond dissociation enthalpy

{"substituent": "chloromethyl", "molecule": "ClCCCCOc1ccccc1", "product": "[CH2]CCl + [CH2]COc1ccccc1", "bond_dissociation_enthalpy_kcal_per_mol": 90.7}
{"substituent": "amino", "molecule": "NCCCOc1ccccc1", "product": "[CH2]N + [CH2]COc1ccccc1", "bond_dissociation_enthalpy_kcal_per_mol": 83.4}
{"substituent": "H", "molecule": "CCCOc1ccccc1", "product": "[CH3] + [CH2]COc1ccccc1", "bond_dissociation_enthalpy_kcal_per_mol": 90.8}
{"substituent": "bromo", "molecule": "BrCCCOc1ccccc1", "product": "[CH2]Br + [CH2]COc1ccccc1", "bond_dissociation_enthalpy_kcal_per_mol": 91.4}
{"substituent": "tert-butyl", "molecule": "CC(C)(C)CCCOc1ccccc1", "product": "[CH2]C(C)(C)C + [CH2]COc1ccccc1", "bond_dissociation_enthalpy_kcal_per_mol": 90.1}
{"substituent": "hydroxy", "molecule": "OCCCOc1ccccc1", "product": "[CH2]O + [CH2]COc1ccccc1", "bond_dissociation_enthalpy_kcal_per_mol": 88.6}

{"substituent": "isopropenyl", "molecule": "C=C(C)C1CO1", "product": "C=C(C)C1[CH]O1 + [H]", "bond_dissociation_enthalpy_kcal_per_mol": 104.6}
{"substituent": "benzyl", "molecule": "c1ccc(CC2CO2)cc1", "product": "[CH]1OC1Cc1ccccc1 + [H]", "bond_dissociation_enthalpy_kcal_per_mol": 103.7}
{"substituent": "trifluoromethyl", "molecule": "FC(F)(F)C1CO1", "product": "FC(F)(F)C1[CH]O1 + [H]", "bond_dissociation_enthalpy_kcal_per_mol": 105.3}
{"substituent": "methyl", "molecule": "CC1CO1", "product": "CC1[CH]O1 + [H]", "bond_dissociation_enthalpy_kcal_per_mol": 103.6}
{"substituent": "carbamoyl", "molecule": "NC(=O)C1CO1", "product": "NC(=O)C1[CH]O1 + [H]", "bond_dissociation_enthalpy_kcal_per_mol": 104.9}
{"substituent": "propargyl", "molecule": "C#CCC1CO1", "product": "C#CCC1[CH]O1 + [H]", "bond_dissociation_enthalpy_kcal_per_mol": 104.2}
{"substituent": "cyclopropyl", "molecule": "C1CC1C1CO1", "product": "[CH]1OC1C1CC1 + [H]", "bond_dissociation_enthalpy_kcal_per_mol": 104.2}
{"substituent": "methoxymethyl", "molecule": "COCC1CO1", "product": "COCC1[CH]O1 + [H]", "bond_dissociation_enthalpy_kcal_per_mol": 103.6}
{"substituent": "4-methoxyphenyl", "molecule": "COc1ccc(C2CO2)cc1", "product": "COc1ccc(C2[CH]O2)cc1 + [H]", "bond_dissociation_enthalpy_kcal_per_mol": 103.3}
{"substituent": "trifluoromethoxy", "molecule": "FC(F)(F)OC1CO1", "product": "FC(F)(F)OC1[CH]O1 + [H]", "bond_dissociation_enthalpy_kcal_per_mol": 104.5}
{"substituent": "methoxycarbonyl", "molecule": "COC(=O)C1CO1", "product": "COC(=O)C1[CH]O1 + [H]", "bond_dissociation_enthalpy_kcal_per_mol": 104.3}
{"substituent": "vinyl", "molecule": "C=CC1CO1", "product": "C=CC1[CH]O1 + [H]", "bond_dissociation_enthalpy_kcal_per_mol": 103.2}
{"substituent": "difluoromethyl", "molecule": "FC(F)C1CO1", "product": "FC(F)C1[CH]O1 + [H]", "bond_dissociation_enthalpy_kcal_per_mol": 104.5}
{"substituent": "2-oxopropyl", "molecule": "CC(=O)CC1CO1", "product": "CC(=O)CC1[CH]O1 + [H]", "bond_dissociation_enthalpy_kcal_per_mol": 103.8}
{"substituent": "allyl", "molecule": "C=CCC1CO1", "product": "C=CCC1[CH]O1 + [H]", "bond_dissociation_enthalpy_kcal_per_mol": 103.7}
{"substituent": "fluoromethyl", "molecule": "FCC1CO1", "product": "FCC1[CH]O1 + [H]", "bond_dissociation_enthalpy_kcal_per_mol": 103.3}
{"substituent": "formyl", "molecule": "O=CC1CO1", "product": "O=CC1[CH]O1 + [H]", "bond_dissociation_enthalpy_kcal_per_mol": 103.9}
{"substituent": "mercapto", "molecule": "SC1CO1", "product": "SC1[CH]O1 + [H]", "bond_dissociation_enthalpy_kcal_per_mol": 103.0}
{"substituent": "methylthio", "molecule": "CSC1CO1", "product": "CSC1[CH]O1 + [H]", "bond_dissociation_enthalpy_kcal_per_mol": 103.4}
{"substituent": "isopropyl", "molecule": "CC(C)C1CO1", "product": "CC(C)C1[CH]O1 + [H]", "bond_dissociation_enthalpy_kcal_per_mol": 103.7}

## Proton affinity

{"substituent": "chloro", "molecule": "C#Cc1cccc(C(=O)NCCl)c1", "product": "C#Cc1cccc(C(=[OH+])NCCl)c1", "proton_affinity_kcal_per_mol": 208.9}
{"substituent": "methylsulfonyl", "molecule": "C#Cc1cccc(C(=O)NCS(C)(=O)=O)c1", "product": "C#Cc1cccc(C(=[OH+])NCS(C)(=O)=O)c1", "proton_affinity_kcal_per_mol": 213.0}
{"substituent": "H", "molecule": "C#Cc1cccc(C(=O)NC)c1", "product": "C#Cc1cccc(C(=[OH+])NC)c1", "proton_affinity_kcal_per_mol": 216.2}
{"substituent": "acetyl", "molecule": "C#Cc1cccc(C(=O)NCC(C)=O)c1", "product": "C#Cc1cccc(C(=[OH+])NCC(C)=O)c1", "proton_affinity_kcal_per_mol": 217.3}
{"substituent": "vinyl", "molecule": "C#Cc1cccc(C(=O)NCC=C)c1", "product": "C#Cc1cccc(C(=[OH+])NCC=C)c1", "proton_affinity_kcal_per_mol": 217.1}
{"substituent": "fluoro", "molecule": "C#Cc1cccc(C(=O)NCF)c1", "product": "C#Cc1cccc(C(=[OH+])NCF)c1", "proton_affinity_kcal_per_mol": 207.9}
{"substituent": "mercapto", "molecule": "C#Cc1cccc(C(=O)NCS)c1", "product": "C#Cc1cccc(C(=[OH+])NCS)c1", "proton_affinity_kcal_per_mol": 212.1}
{"substituent": "methoxycarbonyl", "molecule": "C#Cc1cccc(C(=O)NCC(=O)OC)c1", "product": "C#Cc1cccc(C(=[OH+])NCC(=O)OC)c1", "proton_affinity_kcal_per_mol": 217.2}
{"substituent": "acetamido", "molecule": "C#Cc1cccc(C(=O)NCNC(C)=O)c1", "product": "C#Cc1cccc(C(=[OH+])NCNC(C)=O)c1", "proton_affinity_kcal_per_mol": 225.9}
{"substituent": "amino", "molecule": "C#Cc1cccc(C(=O)NCN)c1", "product": "C#Cc1cccc(C(=[OH+])NCN)c1", "proton_affinity_kcal_per_mol": 222.4}
{"substituent": "phenyl", "molecule": "C#Cc1cccc(C(=O)NCc2ccccc2)c1", "product": "C#Cc1cccc(C(=[OH+])NCc2ccccc2)c1", "proton_affinity_kcal_per_mol": 219.6}
{"substituent": "methyl", "molecule": "C#Cc1cccc(C(=O)NCC)c1", "product": "C#Cc1cccc(C(=[OH+])NCC)c1", "proton_affinity_kcal_per_mol": 217.6}
{"substituent": "ethyl", "molecule": "C#Cc1cccc(C(=O)NCCC)c1", "product": "C#Cc1cccc(C(=[OH+])NCCC)c1", "proton_affinity_kcal_per_mol": 218.1}
{"substituent": "cyano", "molecule": "C#Cc1cccc(C(=O)NCC#N)c1", "product": "C#Cc1cccc(C(=[OH+])NCC#N)c1", "proton_affinity_kcal_per_mol": 205.8}
{"substituent": "acetoxy", "molecule": "C#Cc1cccc(C(=O)NCOC(C)=O)c1", "product": "C#Cc1cccc(C(=[OH+])NCOC(C)=O)c1", "proton_affinity_kcal_per_mol": 219.3}
{"substituent": "hydroxymethyl", "molecule": "C#Cc1cccc(C(=O)NCCO)c1", "product": "C#Cc1cccc(C(=[OH+])NCCO)c1", "proton_affinity_kcal_per_mol": 223.2}
{"substituent": "cyclopropyl", "molecule": "C#Cc1cccc(C(=O)NCC2CC2)c1", "product": "C#Cc1cccc(C(=[OH+])NCC2CC2)c1", "proton_affinity_kcal_per_mol": 219.4}
{"substituent": "trifluoromethyl", "molecule": "C#Cc1cccc(C(=O)NCC(F)(F)F)c1", "product": "C#Cc1cccc(C(=[OH+])NCC(F)(F)F)c1", "proton_affinity_kcal_per_mol": 208.6}
{"substituent": "formyl", "molecule": "C#Cc1cccc(C(=O)NCC=O)c1", "product": "C#Cc1cccc(C(=[OH+])NCC=O)c1", "proton_affinity_kcal_per_mol": 214.2}
{"substituent": "ethynyl", "molecule": "C#CCNC(=O)c1cccc(C#C)c1", "product": "C#CCNC(=[OH+])c1cccc(C#C)c1", "proton_affinity_kcal_per_mol": 214.1}